# Computed isomers of C8H11N (gas phase, 298.15 K, from a machine-learned potential, ±0.8 kJ/mol)

{"isomer": "CC/C=C/[C@@H]1C[C@H]1C#N", "enthalpy_above_the_lowest_of_these_kj_per_mol": 0}
{"isomer": "CC/C=C/[C@@H]1C[C@@H]1C#N", "enthalpy_above_the_lowest_of_these_kj_per_mol": 2}
{"isomer": "CC/C=C\\[C@@H]1C[C@@H]1C#N", "enthalpy_above_the_lowest_of_these_kj_per_mol": 3}
{"isomer": "CC/C=C\\[C@@H]1C[C@H]1C#N", "enthalpy_above_the_lowest_of_these_kj_per_mol": 6}